Bond lengths and angles, computed (isolated molecules, atoms numbered as in the SMILES, hydrogens last)

CN(C)[C@@]12C[C@@H](NO)CCC[C@@H]1S2

{"bond": "C1-N2", "length_angstrom": 1.463}
{"bond": "N2-C3", "length_angstrom": 1.457}
{"bond": "N2-C4", "length_angstrom": 1.443}
{"bond": "C4-C5", "length_angstrom": 1.516}
{"bond": "C5-C6", "length_angstrom": 1.548}
{"bond": "C6-N7", "length_angstrom": 1.460}
{"bond": "N7-O8", "length_angstrom": 1.425}
{"bond": "C6-C9", "length_angstrom": 1.528}
{"bond": "C9-C10", "length_angstrom": 1.528}
{"bond": "C10-C11", "length_angstrom": 1.529}
{"bond": "C11-C12", "length_angstrom": 1.512}
{"bond": "C12-S13", "length_angstrom": 1.822}
{"bond": "C12-C4", "length_angstrom": 1.481}
{"bond": "S13-C4", "length_angstrom": 1.869}

{"angle": "C1-N2-C3", "value_degrees": 109.5}
{"angle": "C1-N2-C4", "value_degrees": 111.6}
{"angle": "C3-N2-C4", "value_degrees": 116.2}
{"angle": "N2-C4-C5", "value_degrees": 112.3}
{"angle": "N2-C4-C12", "value_degrees": 121.0}
{"angle": "N2-C4-S13", "value_degrees": 116.1}
{"angle": "C5-C4-C12", "value_degrees": 117.8}
{"angle": "C5-C4-S13", "value_degrees": 117.1}
{"angle": "C12-C4-S13", "value_degrees": 64.7}
{"angle": "C4-C5-C6", "value_degrees": 114.3}
{"angle": "C5-C6-N7", "value_degrees": 116.6}
{"angle": "C5-C6-C9", "value_degrees": 113.8}
{"angle": "N7-C6-C9", "value_degrees": 107.5}
{"angle": "C6-N7-O8", "value_degrees": 110.5}

CN(C)[C@@]12C[C@@H](NO)CCC[C@H]1S2

{"bond": "C1-N2", "length_angstrom": 1.459}
{"bond": "N2-C3", "length_angstrom": 1.463}
{"bond": "N2-C4", "length_angstrom": 1.432}
{"bond": "C4-C5", "length_angstrom": 1.516}
{"bond": "C5-C6", "length_angstrom": 1.548}
{"bond": "C6-N7", "length_angstrom": 1.466}
{"bond": "N7-O8", "length_angstrom": 1.441}
{"bond": "C6-C9", "length_angstrom": 1.553}
{"bond": "C9-C10", "length_angstrom": 1.546}
{"bond": "C10-C11", "length_angstrom": 1.546}
{"bond": "C11-C12", "length_angstrom": 1.504}
{"bond": "C12-S13", "length_angstrom": 1.818}
{"bond": "C12-C4", "length_angstrom": 1.477}
{"bond": "S13-C4", "length_angstrom": 1.892}

{"angle": "C1-N2-C3", "value_degrees": 108.4}
{"angle": "C1-N2-C4", "value_degrees": 118.0}
{"angle": "C3-N2-C4", "value_degrees": 110.3}
{"angle": "N2-C4-C5", "value_degrees": 112.8}
{"angle": "N2-C4-C12", "value_degrees": 125.1}
{"angle": "N2-C4-S13", "value_degrees": 115.6}
{"angle": "C5-C4-C12", "value_degrees": 108.8}
{"angle": "C5-C4-S13", "value_degrees": 122.9}
{"angle": "C12-C4-S13", "value_degrees": 63.9}
{"angle": "C4-C5-C6", "value_degrees": 108.8}
{"angle": "C5-C6-N7", "value_degrees": 106.7}
{"angle": "C5-C6-C9", "value_degrees": 117.7}
{"angle": "N7-C6-C9", "value_degrees": 113.6}
{"angle": "C6-N7-O8", "value_degrees": 108.4}

CN(C)[C@@]12C[C@H](NO)CCC[C@@H]1S2

{"bond": "C1-N2", "length_angstrom": 1.457}
{"bond": "N2-C3", "length_angstrom": 1.453}
{"bond": "N2-C4", "length_angstrom": 1.427}
{"bond": "C4-C5", "length_angstrom": 1.513}
{"bond": "C5-C6", "length_angstrom": 1.538}
{"bond": "C6-N7", "length_angstrom": 1.465}
{"bond": "N7-O8", "length_angstrom": 1.444}
{"bond": "C6-C9", "length_angstrom": 1.524}
{"bond": "C9-C10", "length_angstrom": 1.527}
{"bond": "C10-C11", "length_angstrom": 1.531}
{"bond": "C11-C12", "length_angstrom": 1.511}
{"bond": "C12-S13", "length_angstrom": 1.823}
{"bond": "C12-C4", "length_angstrom": 1.478}
{"bond": "S13-C4", "length_angstrom": 1.883}

{"angle": "C1-N2-C3", "value_degrees": 109.8}
{"angle": "C1-N2-C4", "value_degrees": 112.2}
{"angle": "C3-N2-C4", "value_degrees": 116.3}
{"angle": "N2-C4-C5", "value_degrees": 112.8}
{"angle": "N2-C4-C12", "value_degrees": 121.0}
{"angle": "N2-C4-S13", "value_degrees": 117.9}
{"angle": "C5-C4-C12", "value_degrees": 116.8}
{"angle": "C5-C4-S13", "value_degrees": 115.9}
{"angle": "C12-C4-S13", "value_degrees": 64.4}
{"angle": "C4-C5-C6", "value_degrees": 110.5}
{"angle": "C5-C6-N7", "value_degrees": 112.9}
{"angle": "C5-C6-C9", "value_degrees": 113.3}
{"angle": "N7-C6-C9", "value_degrees": 108.7}
{"angle": "C6-N7-O8", "value_degrees": 107.8}

CN(C)[C@@]12C[C@H](NO)CCC[C@H]1S2

{"bond": "C1-N2", "length_angstrom": 1.459}
{"bond": "N2-C3", "length_angstrom": 1.456}
{"bond": "N2-C4", "length_angstrom": 1.427}
{"bond": "C4-C5", "length_angstrom": 1.510}
{"bond": "C5-C6", "length_angstrom": 1.538}
{"bond": "C6-N7", "length_angstrom": 1.466}
{"bond": "N7-O8", "length_angstrom": 1.441}
{"bond": "C6-C9", "length_angstrom": 1.544}
{"bond": "C9-C10", "length_angstrom": 1.547}
{"bond": "C10-C11", "length_angstrom": 1.548}
{"bond": "C11-C12", "length_angstrom": 1.507}
{"bond": "C12-S13", "length_angstrom": 1.823}
{"bond": "C12-C4", "length_angstrom": 1.476}
{"bond": "S13-C4", "length_angstrom": 1.893}

{"angle": "C1-N2-C3", "value_degrees": 108.4}
{"angle": "C1-N2-C4", "value_degrees": 113.1}
{"angle": "C3-N2-C4", "value_degrees": 117.2}
{"angle": "N2-C4-C5", "value_degrees": 113.3}
{"angle": "N2-C4-C12", "value_degrees": 122.1}
{"angle": "N2-C4-S13", "value_degrees": 116.7}
{"angle": "C5-C4-C12", "value_degrees": 109.2}
{"angle": "C5-C4-S13", "value_degrees": 122.8}
{"angle": "C12-C4-S13", "value_degrees": 64.1}
{"angle": "C4-C5-C6", "value_degrees": 106.8}
{"angle": "C5-C6-N7", "value_degrees": 108.2}
{"angle": "C5-C6-C9", "value_degrees": 116.6}
{"angle": "N7-C6-C9", "value_degrees": 106.3}
{"angle": "C6-N7-O8", "value_degrees": 107.4}

CN(C)[C@@]12C[C@@H]1[C@@H](P(C)C)CCS2

{"bond": "C1-N2", "length_angstrom": 1.454}
{"bond": "N2-C3", "length_angstrom": 1.452}
{"bond": "N2-C4", "length_angstrom": 1.430}
{"bond": "C4-C5", "length_angstrom": 1.506}
{"bond": "C5-C6", "length_angstrom": 1.503}
{"bond": "C6-C7", "length_angstrom": 1.512}
{"bond": "C7-P8", "length_angstrom": 1.851}
{"bond": "P8-C9", "length_angstrom": 1.837}
{"bond": "P8-C10", "length_angstrom": 1.838}
{"bond": "C7-C11", "length_angstrom": 1.531}
{"bond": "C11-C12", "length_angstrom": 1.538}
{"bond": "C12-S13", "length_angstrom": 1.825}
{"bond": "C6-C4", "length_angstrom": 1.506}
{"bond": "S13-C4", "length_angstrom": 1.799}

{"angle": "C1-N2-C3", "value_degrees": 111.1}
{"angle": "C1-N2-C4", "value_degrees": 112.0}
{"angle": "C3-N2-C4", "value_degrees": 112.3}
{"angle": "N2-C4-C5", "value_degrees": 116.0}
{"angle": "N2-C4-C6", "value_degrees": 116.8}
{"angle": "N2-C4-S13", "value_degrees": 119.9}
{"angle": "C5-C4-C6", "value_degrees": 59.9}
{"angle": "C5-C4-S13", "value_degrees": 116.0}
{"angle": "C6-C4-S13", "value_degrees": 114.1}
{"angle": "C4-C5-C6", "value_degrees": 60.0}
{"angle": "C5-C6-C7", "value_degrees": 122.7}
{"angle": "C5-C6-C4", "value_degrees": 60.1}
{"angle": "C7-C6-C4", "value_degrees": 118.3}
{"angle": "C6-C7-P8", "value_degrees": 109.7}

CN(C)[C@@]12C[C@@H]1[C@H](P(C)C)CCS2

{"bond": "C1-N2", "length_angstrom": 1.454}
{"bond": "N2-C3", "length_angstrom": 1.453}
{"bond": "N2-C4", "length_angstrom": 1.431}
{"bond": "C4-C5", "length_angstrom": 1.504}
{"bond": "C5-C6", "length_angstrom": 1.510}
{"bond": "C6-C7", "length_angstrom": 1.515}
{"bond": "C7-P8", "length_angstrom": 1.857}
{"bond": "P8-C9", "length_angstrom": 1.840}
{"bond": "P8-C10", "length_angstrom": 1.838}
{"bond": "C7-C11", "length_angstrom": 1.528}
{"bond": "C11-C12", "length_angstrom": 1.520}
{"bond": "C12-S13", "length_angstrom": 1.806}
{"bond": "C6-C4", "length_angstrom": 1.507}
{"bond": "S13-C4", "length_angstrom": 1.810}

{"angle": "C1-N2-C3", "value_degrees": 111.4}
{"angle": "C1-N2-C4", "value_degrees": 112.3}
{"angle": "C3-N2-C4", "value_degrees": 112.3}
{"angle": "N2-C4-C5", "value_degrees": 115.9}
{"angle": "N2-C4-C6", "value_degrees": 114.8}
{"angle": "N2-C4-S13", "value_degrees": 117.1}
{"angle": "C5-C4-C6", "value_degrees": 60.2}
{"angle": "C5-C4-S13", "value_degrees": 117.3}
{"angle": "C6-C4-S13", "value_degrees": 119.4}
{"angle": "C4-C5-C6", "value_degrees": 60.0}
{"angle": "C5-C6-C7", "value_degrees": 124.0}
{"angle": "C5-C6-C4", "value_degrees": 59.8}
{"angle": "C7-C6-C4", "value_degrees": 125.5}
{"angle": "C6-C7-P8", "value_degrees": 109.3}